**Computed conformers (gas phase, atoms numbered as in the SMILES, hydrogens last, ±0.1 kcal/mol)**

CO[C@@H]1CCNC[C@H]1/C=N\O

conformer	shape	relative energy (kcal/mol)
1	C1-O2-C3-C4 -81°; C7-C8-C9-N10 -160°; C9-N10-O11-H25 178°; O2 on C3 axial; C9 on C8 axial	0.00
2	C1-O2-C3-C4 -74°; C7-C8-C9-N10 -78°; C9-N10-O11-H25 -177°; O2 on C3 equatorial; C9 on C8 equatorial	0.13
3	C1-O2-C3-C4 -158°; C7-C8-C9-N10 -159°; C9-N10-O11-H25 179°; O2 on C3 axial; C9 on C8 axial	1.30
4	C1-O2-C3-C4 69°; C7-C8-C9-N10 -82°; C9-N10-O11-H25 -178°; O2 on C3 equatorial; C9 on C8 equatorial	1.40
5	C1-O2-C3-C4 70°; C7-C8-C9-N10 -84°; C9-N10-O11-H25 -178°; O2 on C3 equatorial; C9 on C8 equatorial	1.55

C/C=C/C(=O)OCCC(C)=O

conformer	shape	relative energy (kcal/mol)
1	C2-C3-C4-O5 1°; C3-C4-O6-C7 180°; C4-O6-C7-C8 80°; O6-C7-C8-C9 68°; C7-C8-C9-C10 -161°	0.00
2	C2-C3-C4-O5 -1°; C3-C4-O6-C7 178°; C4-O6-C7-C8 -179°; O6-C7-C8-C9 70°; C7-C8-C9-C10 -162°	0.30
3	C2-C3-C4-O5 -1°; C3-C4-O6-C7 178°; C4-O6-C7-C8 -179°; O6-C7-C8-C9 70°; C7-C8-C9-C10 -154°	0.30
4	C2-C3-C4-O5 -180°; C3-C4-O6-C7 179°; C4-O6-C7-C8 78°; O6-C7-C8-C9 175°; C7-C8-C9-C10 176°	0.35
5	C2-C3-C4-O5 -1°; C3-C4-O6-C7 180°; C4-O6-C7-C8 179°; O6-C7-C8-C9 179°; C7-C8-C9-C10 179°	0.53

C#CN1CCN(C2CC2)CC1

conformer	shape	relative energy (kcal/mol)
1	C5-N6-C7-C8 -84°	0.00
2	C5-N6-C7-C8 82°	3.75
3	C5-N6-C7-C8 146°	4.34
4	C5-N6-C7-C8 151°	8.16

C=C[C@@H]1CCCC[C@@]1(S)C(C)(C)C

conformer	shape	relative energy (kcal/mol)
1	C1-C2-C3-C4 -101°; C7-C8-S9-H26 -42°; C7-C8-C10-C11 77°; C2 on C3 equatorial; S9 on C8 axial; C10 on C8 equatorial	0.00
2	C1-C2-C3-C4 -103°; C7-C8-S9-H26 180°; C7-C8-C10-C11 77°; C2 on C3 equatorial; S9 on C8 axial; C10 on C8 equatorial	0.12
3	C1-C2-C3-C4 29°; C7-C8-S9-H26 -170°; C7-C8-C10-C11 -42°; C2 on C3 equatorial; S9 on C8 axial; C10 on C8 equatorial	0.88
4	C1-C2-C3-C4 29°; C7-C8-S9-H26 32°; C7-C8-C10-C11 -161°; C2 on C3 equatorial; S9 on C8 axial; C10 on C8 equatorial	2.67